Computed tautomers (isolated molecules, 298.15 K, from a machine-learned potential, ±1.7 kJ/mol)

tautomer A: tautomer B; ΔH (A to B) (kJ/mol); ΔG (A to B) (kJ/mol); B at equilibrium (%)
- CC(C=C(O)O)CCN: CC(CCN)CC(=O)O; -96.9; -100.2; >99
- CC(C=C(N)O)CCN: CC(CCN)CC(N)=O; -85.8; -86.4; >99
- CC(CCN)CC(=N)O: CC(CCN)CC(N)=O; -48.2; -51.0; >99